Computed proton affinities of CC(C)(C)c1ccc2cccc(O)c2c1 (gas phase, 298.15 K, from a machine-learned potential, ±3 kJ/mol):

ion formed                      atom  proton affinity (kJ/mol)
CC(C)(C)c1ccc2cccc([OH2+])c2c1  O     764